Geometry and vibrations (computed, gas phase, Å, at the energy minimum)

**CC(C)c1ccc(C#Cn2cc(C(=O)OC(F)(F)F)cc2S)nc1, C16H13F3N2O2S**

Frequencies (harmonic, cm-1): 10, 16, 21, 34, 40, 46, 66, 81, 101, 114, 128, 142, 163, 169, 204, 218, 232, 236, 247, 267, 280, 314, 334, 377, 394, 410, 439, 445, 474, 486, 502, 518, 563, 572, 594, 598, 617, 630, 632, 658, 678, 751, 757, 776, 807, 844, 855, 857, 857, 877, 912, 933, 955, 964, 975, 989, 991, 1041, 1076, 1079, 1111, 1140, 1145, 1169, 1180, 1198, 1235, 1244, 1264, 1275, 1280, 1296, 1309, 1316, 1350, 1352, 1404, 1421, 1429, 1434, 1456, 1493, 1498, 1509, 1511, 1518, 1537, 1598, 1602, 1642, 1836, 2331, 2680, 3033, 3034, 3038, 3107, 3112, 3119, 3121, 3157, 3181, 3208, 3273, 3284
Zero-point energy: 165.5 kcal/mol
Entropy at 298.15 K (vibrations below 60 cm^-1 counted as 60): 678.6 J/(mol K)
Rotational constants (GHz): 0.428, 0.064, 0.057

37
CC(C)c1ccc(C#Cn2cc(C(=O)OC(F)(F)F)cc2S)nc1 C16H13F3N2O2S
C 1.668 -4.480 1.787
C 2.019 -4.513 0.404
O 2.847 -5.336 -1.614
C -0.366 1.811 -0.731
C -0.545 1.066 0.437
H -1.876 6.980 0.073
H 1.825 -5.267 2.503
C 2.651 -5.637 -0.266
F 3.513 -5.768 -3.617
C 0.051 -0.230 0.567
H 0.228 1.412 -1.540
N -1.267 1.502 1.476
C -3.459 4.938 -0.880
H -0.839 3.651 -1.716
H -2.889 5.020 1.179
H -3.009 4.801 -1.864
C -1.378 6.011 0.037
C 1.093 -3.267 2.034
C 0.555 -1.321 0.663
S 0.590 -2.563 3.545
F 4.657 -6.586 -1.996
C -1.718 3.537 0.249
C 1.639 -3.321 -0.162
H -2.402 3.037 2.221
C -0.963 3.057 -0.820
C 3.434 -6.284 -2.401
H -0.875 5.932 -0.927
C -2.394 4.884 0.214
H -0.652 -2.234 3.163
F 2.720 -7.396 -2.464
H -4.208 4.159 -0.741
H 1.700 -2.964 -1.174
H -3.962 5.905 -0.875
O 2.970 -6.677 0.225
C -1.826 2.707 1.364
N 1.087 -2.551 0.829
H -0.619 5.985 0.817

**CC(C)c1ccc([C@@H](C)[C@@H](C)F)cn1, C12H18FN**

Frequencies (harmonic, cm-1): 27, 50, 54, 66, 125, 154, 205, 220, 228, 229, 244, 263, 282, 298, 351, 366, 409, 428, 466, 477, 512, 587, 609, 648, 734, 795, 824, 849, 863, 916, 925, 934, 954, 978, 985, 990, 1032, 1048, 1079, 1094, 1124, 1139, 1153, 1160, 1180, 1196, 1232, 1246, 1273, 1306, 1324, 1344, 1349, 1370, 1386, 1397, 1401, 1414, 1415, 1421, 1439, 1492, 1494, 1500, 1501, 1503, 1507, 1512, 1515, 1530, 1611, 1647, 3030, 3035, 3036, 3040, 3042, 3047, 3050, 3111, 3114, 3116, 3123, 3127, 3132, 3140, 3142, 3149, 3173, 3193
Zero-point energy: 174.7 kcal/mol
Entropy at 298.15 K (vibrations below 60 cm^-1 counted as 60): 508.3 J/(mol K)
Rotational constants (GHz): 1.700, 0.310, 0.293

32
CC(C)c1ccc([C@@H](C)[C@@H](C)F)cn1 C12H18FN
H 2.965 2.141 -1.355
H -1.635 0.034 1.746
F -4.055 -1.996 -1.014
H -2.868 -3.466 0.567
C 2.574 1.804 0.736
H -1.195 -3.298 1.121
C -2.881 -0.207 -1.983
H 3.631 3.387 -0.289
H 0.246 1.591 2.176
H 1.898 3.349 -0.635
C -0.770 0.034 1.095
C 3.835 0.987 1.010
C -2.095 -2.753 0.840
C 0.281 0.905 1.341
H 3.709 0.347 1.883
H 2.349 2.410 1.617
H -3.830 0.246 -2.261
H -3.423 -0.451 0.088
H 4.057 0.355 0.152
H 0.565 -1.432 -1.619
C -3.056 -1.054 -0.748
H -2.439 -2.198 1.713
C 0.460 -0.772 -0.764
H -2.154 0.583 -1.804
H 4.684 1.647 1.187
C -0.696 -0.838 0.012
C -1.800 -1.808 -0.323
C 2.778 2.730 -0.459
C 1.397 0.889 0.505
N 1.480 0.055 -0.538
H -2.531 -0.823 -2.811
H -1.480 -2.398 -1.185

**CC(C)c1ccc([C@@H](C)[C@@]23CCCC[C@@H]2SCC3)cc1, C19H28S**

Frequencies (harmonic, cm-1): 18, 27, 41, 79, 99, 121, 153, 160, 179, 181, 224, 228, 239, 254, 258, 284, 296, 328, 334, 343, 374, 387, 408, 420, 456, 470, 494, 530, 542, 569, 573, 619, 648, 690, 706, 736, 753, 767, 810, 815, 853, 859, 864, 874, 894, 914, 927, 932, 953, 972, 974, 979, 986, 992, 1001, 1025, 1037, 1047, 1060, 1074, 1087, 1103, 1104, 1133, 1136, 1142, 1151, 1167, 1178, 1197, 1209, 1210, 1229, 1235, 1248, 1260, 1288, 1296, 1305, 1320, 1325, 1340, 1343, 1351, 1364, 1368, 1375, 1378, 1389, 1391, 1394, 1401, 1413, 1420, 1456, 1485, 1488, 1492, 1496, 1497, 1501, 1507, 1508, 1509, 1511, 1514, 1521, 1553, 1616, 1661, 3018, 3027, 3029, 3033, 3033, 3034, 3035, 3046, 3057, 3064, 3066, 3070, 3073, 3078, 3085, 3089, 3103, 3104, 3109, 3114, 3117, 3119, 3122, 3127, 3160, 3169, 3176, 3191
Zero-point energy: 270.0 kcal/mol
Entropy at 298.15 K (vibrations below 60 cm^-1 counted as 60): 589.2 J/(mol K)
Rotational constants (GHz): 0.551, 0.180, 0.175

48
CC(C)c1ccc([C@@H](C)[C@@]23CCCC[C@@H]2SCC3)cc1 C19H28S
H -1.708 2.752 1.379
H -3.862 3.387 1.841
H -4.897 2.691 0.595
H 2.958 1.080 -0.722
C -3.479 1.082 3.322
H 1.672 1.074 -3.338
H -2.708 1.819 3.550
H 2.991 -0.441 -2.866
C 1.929 -2.335 -2.898
H 1.326 -1.955 -3.721
C 0.946 1.320 -2.565
H 0.075 1.755 -3.055
H 3.867 0.398 1.480
H -3.578 -0.911 0.210
C -2.786 0.948 0.921
C -2.756 -0.208 0.146
C 2.257 -2.518 0.613
H 4.303 -0.766 0.246
C -0.656 1.575 -0.059
H 2.615 -3.081 -3.292
H 0.105 -0.631 -2.489
H -4.690 0.454 1.677
H 1.712 0.814 0.484
H 1.786 -3.351 1.136
C 1.725 -0.648 -1.088
H 1.965 -1.067 2.181
H 0.139 2.303 -0.137
H -4.314 1.246 4.003
H -3.065 0.093 3.513
C 2.662 -1.210 -2.169
H 0.317 -1.704 0.192
C 1.236 -1.917 -0.354
C 3.458 -0.357 0.806
C -0.616 0.406 -0.825
H -5.431 2.721 2.281
C 2.788 -1.476 1.588
C 2.457 0.308 -0.134
H 3.556 -1.612 -1.692
C -1.716 1.836 0.801
C -4.569 2.584 1.628
C 0.521 0.081 -1.774
H 1.384 2.089 -1.931
H 3.091 -2.942 0.049
H -1.694 -1.381 -1.304
H 3.489 -1.938 2.285
C -1.693 -0.474 -0.712
C -3.932 1.217 1.868
S 0.822 -3.114 -1.670

**CC(C)c1ccc([C@@H](C)[C@]23CCCC[C@@H]2SCC3)cc1, C19H28S**

Frequencies (harmonic, cm-1): 20, 32, 45, 64, 114, 139, 156, 169, 192, 207, 223, 235, 246, 257, 270, 281, 294, 324, 329, 354, 404, 415, 420, 434, 455, 467, 500, 520, 533, 569, 581, 590, 649, 690, 720, 733, 767, 776, 811, 832, 840, 848, 850, 856, 914, 916, 920, 931, 946, 961, 972, 974, 980, 1002, 1005, 1012, 1037, 1050, 1070, 1076, 1090, 1106, 1115, 1125, 1136, 1140, 1148, 1167, 1179, 1201, 1206, 1208, 1231, 1247, 1254, 1271, 1283, 1300, 1302, 1318, 1327, 1329, 1347, 1351, 1359, 1366, 1372, 1374, 1383, 1384, 1398, 1401, 1413, 1420, 1454, 1485, 1492, 1492, 1497, 1497, 1502, 1505, 1508, 1509, 1512, 1513, 1526, 1552, 1617, 1661, 2994, 3024, 3025, 3030, 3031, 3033, 3037, 3038, 3041, 3047, 3062, 3075, 3078, 3082, 3086, 3092, 3095, 3103, 3108, 3113, 3114, 3116, 3130, 3134, 3162, 3167, 3184, 3186
Zero-point energy: 270.1 kcal/mol
Entropy at 298.15 K (vibrations below 60 cm^-1 counted as 60): 583.9 J/(mol K)
Rotational constants (GHz): 0.644, 0.187, 0.177

48
CC(C)c1ccc([C@@H](C)[C@]23CCCC[C@@H]2SCC3)cc1 C19H28S
C -1.805 -3.805 -1.826
H 2.002 3.524 -0.313
H -1.199 -0.275 3.367
H -1.616 -3.469 -3.964
C -0.905 1.407 2.008
H -1.834 1.613 1.474
S 0.948 -0.581 2.300
H 1.517 1.610 2.946
H -2.409 0.653 -0.607
H 2.259 4.715 0.939
H -0.084 3.506 -1.113
H -0.803 2.220 -2.076
C 0.669 3.325 1.377
C -1.288 -2.441 -1.434
C 0.211 1.491 -0.314
H 3.328 3.106 2.393
H -1.749 -5.172 -3.506
C -0.608 2.555 -1.059
C 1.474 1.118 1.968
H -1.827 -5.834 -1.065
H -1.356 -0.710 1.660
H -2.896 -3.741 -1.848
H 0.694 3.544 2.449
C -1.413 -4.862 -0.795
C -1.326 -4.208 -3.219
H -1.571 2.736 -0.578
H 1.615 -0.765 -0.899
H 0.794 -2.968 -1.558
C 2.035 3.660 0.770
H 3.597 0.761 1.914
C -1.692 -0.135 -0.795
C 2.843 1.304 1.342
C 0.081 -2.183 -1.342
C 0.548 -0.931 -0.970
H -0.107 3.961 0.952
H 4.092 2.998 0.819
H -3.231 -1.560 -1.240
C 0.334 1.831 1.212
H -1.773 -4.596 0.198
H -0.328 -4.963 -0.741
H 1.219 1.528 -0.730
C -2.164 -1.394 -1.160
C -0.326 0.116 -0.672
H -0.240 -4.300 -3.242
H 2.867 0.905 0.328
C 3.162 2.804 1.355
C -0.812 -0.090 2.367
H -0.928 1.992 2.930

**CC(C)c1ccc([C@@H](C)[C@@H]2CC[C@@H](/C=N/O)C2)cc1C(N)=O, C18H26N2O2**

Frequencies (harmonic, cm-1): 7, 18, 34, 50, 56, 61, 70, 95, 128, 143, 162, 172, 180, 202, 227, 235, 250, 254, 264, 271, 300, 322, 332, 337, 367, 386, 390, 408, 420, 434, 461, 488, 500, 536, 564, 578, 594, 625, 659, 666, 714, 727, 763, 801, 820, 854, 869, 890, 898, 920, 929, 934, 937, 949, 960, 976, 976, 980, 984, 1020, 1048, 1069, 1080, 1087, 1101, 1108, 1117, 1137, 1141, 1144, 1163, 1187, 1200, 1219, 1234, 1244, 1257, 1280, 1282, 1294, 1305, 1307, 1310, 1332, 1337, 1338, 1346, 1359, 1365, 1376, 1394, 1395, 1400, 1410, 1419, 1447, 1448, 1491, 1492, 1494, 1496, 1502, 1506, 1509, 1514, 1516, 1539, 1614, 1624, 1655, 1704, 1752, 3003, 3016, 3023, 3028, 3031, 3033, 3034, 3050, 3068, 3079, 3094, 3098, 3100, 3101, 3107, 3107, 3112, 3114, 3119, 3136, 3166, 3170, 3196, 3596, 3735, 3848
Zero-point energy: 260.8 kcal/mol
Entropy at 298.15 K (vibrations below 60 cm^-1 counted as 60): 665.0 J/(mol K)
Rotational constants (GHz): 0.374, 0.137, 0.122

48
CC(C)c1ccc([C@@H](C)[C@@H]2CC[C@@H](/C=N/O)C2)cc1C(N)=O C18H26N2O2
H 0.588 3.795 -0.265
C 2.437 -0.096 -3.726
H -3.074 -2.472 4.083
H 2.915 1.858 -2.849
H -0.320 2.078 -1.849
H 0.813 -4.860 -5.203
O 0.523 -1.306 3.991
C -0.259 1.235 0.087
H -1.623 -2.537 3.074
H 2.055 2.832 -0.078
C -2.563 -2.014 3.235
H -3.192 -2.137 2.352
C 0.450 1.807 -1.119
H 1.658 3.533 -1.646
H -4.043 -0.222 4.746
C 2.058 1.215 -3.048
H -0.490 -0.309 -2.309
C -2.313 -0.530 3.504
C 0.453 0.818 1.209
C -1.642 1.084 0.113
H 2.207 0.383 4.623
H 1.633 1.595 3.537
H -1.670 -0.460 4.380
C -0.183 0.249 2.314
O 1.284 -4.450 -4.475
H -4.367 0.040 3.042
C 1.428 -2.409 -3.659
C 0.576 -0.516 -2.209
H 1.360 1.772 -3.681
C 1.344 0.752 -1.775
H 3.264 -0.561 -3.182
H 0.475 -0.688 -4.375
C -2.284 0.531 1.214
C 1.168 -0.947 -3.574
C -3.624 0.185 3.826
H 1.533 0.903 1.221
N 0.896 -3.103 -4.584
H -3.476 1.256 3.961
C 1.233 3.068 -0.757
H -2.227 1.403 -0.741
N 1.670 0.632 3.811
C -1.579 0.094 2.336
H 2.741 0.011 -4.766
H 0.668 -1.306 -1.464
H -3.361 0.438 1.195
H 2.078 -2.883 -2.923
C 0.669 -0.225 3.451
H 2.113 0.465 -1.050